Calculated conformers of CP(C)c1ncnc(NS(=O)(=O)c2ncc(CO)nn2)n1 (isolated molecules, atoms numbered as in the SMILES, hydrogens last, from a machine-learned potential, ±0.1 kcal/mol)

{"conformer": "1", "shape": "C1-P2-C4-N5 139°; N7-C8-N9-S10 176°; C8-N9-S10-O11 64°; N9-S10-C13-N14 138°; C15-C16-C17-O18 175°; hydrogen bond O18-H···N19 2.04 Å", "relative_energy_kcal_per_mol": 0.00}
{"conformer": "2", "shape": "C1-P2-C4-N5 148°; N7-C8-N9-S10 -177°; C8-N9-S10-O11 168°; N9-S10-C13-N14 -153°; C15-C16-C17-O18 2°", "relative_energy_kcal_per_mol": 0.54}
{"conformer": "3", "shape": "C1-P2-C4-N5 35°; N7-C8-N9-S10 175°; C8-N9-S10-O11 64°; N9-S10-C13-N14 139°; C15-C16-C17-O18 37°", "relative_energy_kcal_per_mol": 0.59}